## Calculated bond dissociation enthalpies of C#Cc1cn[nH]c1 (isolated molecules, 298.15 K, machine-learned potential, ±0.4 kcal/mol)

bond	radicals formed	bond dissociation enthalpy (kcal/mol)
C-C	[C]#C + [c]1cn[nH]c1	147.5
C-H	[C]#Cc1cn[nH]c1 + hydrogen atom, [H]	128.9
C-H	C#Cc1[c][nH]nc1 + hydrogen atom, [H]	120.6
C-H	C#Cc1[c]n[nH]c1 + hydrogen atom, [H]	118.4
N-H	C#CC1=C[N]N=C1 + hydrogen atom, [H]	104.4